**Calculated interaction energies (gas phase, molecules kept rigid in the shapes that they have in contact, zero with the same shapes far apart, from a machine-learned potential, ±0.1 kcal/mol)**

N and C1CO1, N···O:

{"distance_angstrom": 2.66, "interaction_energy_kcal_per_mol": -1.3}
{"distance_angstrom": 2.86, "interaction_energy_kcal_per_mol": -3.8}
{"distance_angstrom": 3.06, "interaction_energy_kcal_per_mol": -4.3}
{"distance_angstrom": 3.26, "interaction_energy_kcal_per_mol": -4.0}
{"distance_angstrom": 3.46, "interaction_energy_kcal_per_mol": -3.5}
{"distance_angstrom": 3.76, "interaction_energy_kcal_per_mol": -2.6}
{"distance_angstrom": 4.06, "interaction_energy_kcal_per_mol": -1.9}
{"distance_angstrom": 4.56, "interaction_energy_kcal_per_mol": -1.1}
{"distance_angstrom": 5.06, "interaction_energy_kcal_per_mol": -0.7}
{"distance_angstrom": 6.06, "interaction_energy_kcal_per_mol": -0.3}
{"distance_angstrom": 7.06, "interaction_energy_kcal_per_mol": -0.2}
{"distance_angstrom": 9.06, "interaction_energy_kcal_per_mol": -0.1}

N=C(N)CN and c1cnc[nH]1, N···H:

{"distance_angstrom": 1.50, "interaction_energy_kcal_per_mol": -5.7}
{"distance_angstrom": 1.70, "interaction_energy_kcal_per_mol": -10.6}
{"distance_angstrom": 1.90, "interaction_energy_kcal_per_mol": -11.6}
{"distance_angstrom": 2.10, "interaction_energy_kcal_per_mol": -11.0}
{"distance_angstrom": 2.30, "interaction_energy_kcal_per_mol": -9.8}
{"distance_angstrom": 2.60, "interaction_energy_kcal_per_mol": -7.7}
{"distance_angstrom": 2.90, "interaction_energy_kcal_per_mol": -5.9}
{"distance_angstrom": 3.40, "interaction_energy_kcal_per_mol": -3.8}
{"distance_angstrom": 3.90, "interaction_energy_kcal_per_mol": -2.6}
{"distance_angstrom": 4.90, "interaction_energy_kcal_per_mol": -1.3}
{"distance_angstrom": 5.90, "interaction_energy_kcal_per_mol": -0.7}
{"distance_angstrom": 7.90, "interaction_energy_kcal_per_mol": -0.3}

C=C(C)C(C)=N and c1cc[nH]c1, N···H:

{"distance_angstrom": 1.61, "interaction_energy_kcal_per_mol": -3.6}
{"distance_angstrom": 1.81, "interaction_energy_kcal_per_mol": -7.3}
{"distance_angstrom": 2.01, "interaction_energy_kcal_per_mol": -8.2}
{"distance_angstrom": 2.21, "interaction_energy_kcal_per_mol": -7.7}
{"distance_angstrom": 2.41, "interaction_energy_kcal_per_mol": -6.8}
{"distance_angstrom": 2.71, "interaction_energy_kcal_per_mol": -5.3}
{"distance_angstrom": 3.01, "interaction_energy_kcal_per_mol": -4.0}
{"distance_angstrom": 3.51, "interaction_energy_kcal_per_mol": -2.5}
{"distance_angstrom": 4.01, "interaction_energy_kcal_per_mol": -1.6}
{"distance_angstrom": 5.01, "interaction_energy_kcal_per_mol": -0.7}
{"distance_angstrom": 6.01, "interaction_energy_kcal_per_mol": -0.4}
{"distance_angstrom": 8.01, "interaction_energy_kcal_per_mol": -0.2}